# Conformers, computed (gas phase, atoms numbered as in the SMILES, hydrogens last, ±0.1 kcal/mol)

## COC[C@H]1O[C@@H]1B(O)O

conformer,shape,ΔE (kcal/mol)
1,C1-O2-C3-C4 -70°; O2-C3-C4-O5 90°; O5-C6-B7-O8 -7°; C6-B7-O8-H17 5°; C6-B7-O9-H18 179°; hydrogen bond O8-H···O5 2.25 Å,0.00
2,C1-O2-C3-C4 -178°; O2-C3-C4-O5 -164°; O5-C6-B7-O8 172°; C6-B7-O8-H17 179°; C6-B7-O9-H18 5°; hydrogen bond O9-H···O5 2.25 Å,0.77
3,C1-O2-C3-C4 71°; O2-C3-C4-O5 -169°; O5-C6-B7-O8 -6°; C6-B7-O8-H17 5°; C6-B7-O9-H18 179°; hydrogen bond O8-H···O5 2.26 Å,0.82
4,C1-O2-C3-C4 178°; O2-C3-C4-O5 86°; O5-C6-B7-O8 -32°; C6-B7-O8-H17 179°; C6-B7-O9-H18 177°,6.85
5,C1-O2-C3-C4 -79°; O2-C3-C4-O5 -162°; O5-C6-B7-O8 -35°; C6-B7-O8-H17 179°; C6-B7-O9-H18 178°,8.01

## COC[C@H]1O[C@H]1Br

conformer,shape,ΔE (kcal/mol)
1,C1-O2-C3-C4 -71°; O2-C3-C4-O5 94°,0.00
2,C1-O2-C3-C4 -179°; O2-C3-C4-O5 95°,0.20
3,C1-O2-C3-C4 -179°; O2-C3-C4-O5 -168°,0.23
4,C1-O2-C3-C4 77°; O2-C3-C4-O5 -176°,0.37
5,C1-O2-C3-C4 -82°; O2-C3-C4-O5 -169°,1.95

## COC[C@H]1O[C@H]1C#N

conformer,shape,ΔE (kcal/mol)
1,C1-O2-C3-C4 180°; O2-C3-C4-O5 -165°,0.00
2,C1-O2-C3-C4 -72°; O2-C3-C4-O5 90°,0.17
3,C1-O2-C3-C4 -177°; O2-C3-C4-O5 89°,0.30
4,C1-O2-C3-C4 75°; O2-C3-C4-O5 -173°,0.38
5,C1-O2-C3-C4 -85°; O2-C3-C4-O5 -168°,1.96

## COC[C@H]1O[C@@H]1C#N

conformer,shape,ΔE (kcal/mol)
1,C1-O2-C3-C4 93°; O2-C3-C4-O5 -46°,0.00
2,C1-O2-C3-C4 -70°; O2-C3-C4-O5 89°,0.36
3,C1-O2-C3-C4 -175°; O2-C3-C4-O5 -162°,0.55
4,C1-O2-C3-C4 -179°; O2-C3-C4-O5 87°,0.73
5,C1-O2-C3-C4 72°; O2-C3-C4-O5 -171°,1.08

## COC[C@H]1O[C@H]1C1CCC1

conformer,shape,ΔE (kcal/mol)
1,C1-O2-C3-C4 -69°; O2-C3-C4-O5 90°; O5-C6-C7-C8 -96°,0.00
2,C1-O2-C3-C4 -175°; O2-C3-C4-O5 -158°; O5-C6-C7-C8 -91°,0.14
3,C1-O2-C3-C4 -69°; O2-C3-C4-O5 91°; O5-C6-C7-C8 -79°,0.16
4,C1-O2-C3-C4 72°; O2-C3-C4-O5 -176°; O5-C6-C7-C8 174°,0.36
5,C1-O2-C3-C4 -178°; O2-C3-C4-O5 90°; O5-C6-C7-C8 -91°,0.56

## COC[C@H]1O[C@@H]1CC#N

conformer,shape,ΔE (kcal/mol)
1,C1-O2-C3-C4 -70°; O2-C3-C4-O5 88°; O5-C6-C7-C8 -162°,0.00
2,C1-O2-C3-C4 71°; O2-C3-C4-O5 -171°; O5-C6-C7-C8 -162°,0.24
3,C1-O2-C3-C4 -179°; O2-C3-C4-O5 86°; O5-C6-C7-C8 -161°,0.27
4,C1-O2-C3-C4 92°; O2-C3-C4-O5 -46°; O5-C6-C7-C8 -160°,0.40
5,C1-O2-C3-C4 -177°; O2-C3-C4-O5 -165°; O5-C6-C7-C8 -165°,0.53